Conformers, calculated (isolated molecules, atoms numbered as in the SMILES, hydrogens last, ±0.4 kJ/mol)

C=C[C@H](C[C@@H](C=C)P(C)C)c1ccco1

| conformer | shape | ΔE (kJ/mol) |
| --- | --- | --- |
| 1 | C1-C2-C3-C4 -118°; C2-C3-C4-C5 67°; C3-C4-C5-C6 65°; C4-C5-C6-C7 -126°; C4-C5-P8-C9 71° | 0.00 |
| 2 | C1-C2-C3-C4 -116°; C2-C3-C4-C5 64°; C3-C4-C5-C6 62°; C4-C5-C6-C7 -127°; C4-C5-P8-C9 168° | 0.52 |
| 3 | C1-C2-C3-C4 -113°; C2-C3-C4-C5 -74°; C3-C4-C5-C6 73°; C4-C5-C6-C7 -133°; C4-C5-P8-C9 168° | 5.21 |
| 4 | C1-C2-C3-C4 -116°; C2-C3-C4-C5 71°; C3-C4-C5-C6 72°; C4-C5-C6-C7 14°; C4-C5-P8-C9 -45° | 5.59 |
| 5 | C1-C2-C3-C4 -114°; C2-C3-C4-C5 169°; C3-C4-C5-C6 66°; C4-C5-C6-C7 -140°; C4-C5-P8-C9 -83° | 7.09 |

C=C[C@@H](C[C@@H](C=C)P(C)C)c1ccco1

| conformer | shape | ΔE (kJ/mol) |
| --- | --- | --- |
| 1 | C1-C2-C3-C4 119°; C2-C3-C4-C5 -65°; C3-C4-C5-C6 168°; C4-C5-C6-C7 -134°; C4-C5-P8-C9 -84° | 0.00 |
| 2 | C1-C2-C3-C4 113°; C2-C3-C4-C5 179°; C3-C4-C5-C6 64°; C4-C5-C6-C7 26°; C4-C5-P8-C9 -173° | 0.00 |
| 3 | C1-C2-C3-C4 115°; C2-C3-C4-C5 -63°; C3-C4-C5-C6 170°; C4-C5-C6-C7 -134°; C4-C5-P8-C9 175° | 0.57 |
| 4 | C1-C2-C3-C4 114°; C2-C3-C4-C5 -176°; C3-C4-C5-C6 68°; C4-C5-C6-C7 -122°; C4-C5-P8-C9 171° | 0.67 |
| 5 | C1-C2-C3-C4 -1°; C2-C3-C4-C5 180°; C3-C4-C5-C6 64°; C4-C5-C6-C7 26°; C4-C5-P8-C9 -72° | 2.66 |

Br[C@H]1CC[C@H](c2cccs2)C1

| conformer | shape | ΔE (kJ/mol) |
| --- | --- | --- |
| 1 | C4-C5-C6-C7 122° | 0.00 |
| 2 | C4-C5-C6-C7 117° | 1.21 |
| 3 | C4-C5-C6-C7 -59° | 3.56 |
| 4 | C4-C5-C6-C7 -114° | 3.60 |
| 5 | C4-C5-C6-C7 -17° | 5.86 |

Br[C@H]1CC[C@@H](c2cccs2)C1

| conformer | shape | ΔE (kJ/mol) |
| --- | --- | --- |
| 1 | C4-C5-C6-C7 -119° | 0.00 |
| 2 | C4-C5-C6-C7 63° | 0.60 |
| 3 | C4-C5-C6-C7 -124° | 2.17 |
| 4 | C4-C5-C6-C7 95° | 2.38 |
| 5 | C4-C5-C6-C7 75° | 4.42 |